Enthalpies of isomers, computed (gas phase, 298.15 K):

C11H11ClO2 (±0.2 kcal/mol):

isomer	enthalpy above the lowest of these (kcal/mol)
O=C(O)C/C=C/Cc1ccc(Cl)cc1	0.0
O=C(O)C/C=C\Cc1ccc(Cl)cc1	1.2

C4H4N6S2 (±0.5 kcal/mol):

isomer	enthalpy above the lowest of these (kcal/mol)
c1nc(CSc2nnn[nH]2)ns1	0.0
C[C@H](c1nnsn1)c1nnns1	15.2

C8H15N3O3 (±0.2 kcal/mol):

isomer	enthalpy above the lowest of these (kcal/mol)
CN1CCC[C@H]([N+](=O)[O-])[C@]1(C)/C=N/O	0.0
CN1CCC[C@H]([N+](=O)[O-])[C@@]1(C)/C=N/O	1.2
CN1CCC[C@H]([N+](=O)[O-])[C@]1(C)/C=N\O	2.6
CN1CCC[C@H]([N+](=O)[O-])[C@@]1(C)/C=N\O	3.3